Calculated forces (±0.00018 hartree/bohr), one bond to hydrogen stretched or pressed. Atoms in the order of the SMILES, hydrogens last

molecule	bond	relaxed length (bohr)	length (bohr)	force on H, away from its neighbour (hartree/bohr)	energy above the relaxed shape (hartree)
COc1ccc(NC(C)=O)s1	C5–H16	2.040	1.877	0.0768	0.0058
C/N=C(/C)CC(=O)O	C4–H14	2.051	1.805	0.1266	0.0137
O=C=C(Cl)COC(F)(F)F	C5–H11	2.060	1.897	0.0712	0.0053
CC#CC(=N)CC(F)F	C1–H11	2.056	2.261	-0.0515	0.0058